Conformers (computed, isolated molecules, atoms numbered as in the SMILES, hydrogens last, ±0.4 kJ/mol)

**O=C(Cc1ccccc1)[C@H]1CC[C@@H]2CCO[C@@H]2N1**

{"conformer": "1", "shape": "O1-C2-C3-C4 -119°; C2-C3-C4-C5 56°; O1-C2-C10-C11 -139°; C2 on C10 equatorial; C14 on C13 equatorial; O16 on C17 axial", "delta_e_kj_per_mol": 0.0}
{"conformer": "2", "shape": "O1-C2-C3-C4 -16°; C2-C3-C4-C5 -97°; O1-C2-C10-C11 -135°; C2 on C10 equatorial; C14 on C13 equatorial; O16 on C17 axial", "delta_e_kj_per_mol": 4.4}
{"conformer": "3", "shape": "O1-C2-C3-C4 -17°; C2-C3-C4-C5 -93°; O1-C2-C10-C11 88°; C2 on C10 equatorial; C14 on C13 equatorial; O16 on C17 axial", "delta_e_kj_per_mol": 7.6}
{"conformer": "4", "shape": "O1-C2-C3-C4 -123°; C2-C3-C4-C5 -120°; O1-C2-C10-C11 -133°", "delta_e_kj_per_mol": 8.3}

**O=C(Cc1ccccc1)C1CCCCC1**

{"conformer": "1", "shape": "O1-C2-C3-C4 -116°; C2-C3-C4-C5 71°; O1-C2-C10-C11 -53°; C2 on C10 equatorial", "delta_e_kj_per_mol": 0.0}
{"conformer": "2", "shape": "O1-C2-C3-C4 -110°; C2-C3-C4-C5 -115°; O1-C2-C10-C11 -101°; C2 on C10 equatorial", "delta_e_kj_per_mol": 0.6}
{"conformer": "3", "shape": "O1-C2-C3-C4 -84°; C2-C3-C4-C5 -125°; O1-C2-C10-C11 4°; C2 on C10 axial", "delta_e_kj_per_mol": 2.5}
{"conformer": "4", "shape": "O1-C2-C3-C4 -77°; C2-C3-C4-C5 58°; O1-C2-C10-C11 116°; C2 on C10 equatorial", "delta_e_kj_per_mol": 2.9}
{"conformer": "5", "shape": "O1-C2-C3-C4 -102°; C2-C3-C4-C5 -119°; O1-C2-C10-C11 -152°; C2 on C10 equatorial", "delta_e_kj_per_mol": 4.7}

**O=C(Cc1ccccc1)[C@H]1CCCCNC1**

{"conformer": "1", "shape": "O1-C2-C3-C4 -102°; C2-C3-C4-C5 -117°; O1-C2-C10-C11 -96°", "delta_e_kj_per_mol": 0.0}
{"conformer": "2", "shape": "O1-C2-C3-C4 -106°; C2-C3-C4-C5 -117°; O1-C2-C10-C11 -89°", "delta_e_kj_per_mol": 1.9}
{"conformer": "3", "shape": "O1-C2-C3-C4 82°; C2-C3-C4-C5 -52°; O1-C2-C10-C11 -117°", "delta_e_kj_per_mol": 2.1}
{"conformer": "4", "shape": "O1-C2-C3-C4 -112°; C2-C3-C4-C5 64°; O1-C2-C10-C11 -74°", "delta_e_kj_per_mol": 3.6}
{"conformer": "5", "shape": "O1-C2-C3-C4 -129°; C2-C3-C4-C5 -109°; O1-C2-C10-C11 -107°", "delta_e_kj_per_mol": 3.9}

**O=C(Cc1ccccc1)[C@H]1CCCOC1**

{"conformer": "1", "shape": "O1-C2-C3-C4 -113°; C2-C3-C4-C5 -106°; O1-C2-C10-C11 -50°; C2 on C10 equatorial", "delta_e_kj_per_mol": 0.0}
{"conformer": "2", "shape": "O1-C2-C3-C4 109°; C2-C3-C4-C5 -61°; O1-C2-C10-C11 -33°; C2 on C10 equatorial", "delta_e_kj_per_mol": 1.0}
{"conformer": "3", "shape": "O1-C2-C3-C4 -84°; C2-C3-C4-C5 54°; O1-C2-C10-C11 -1°; C2 on C10 equatorial", "delta_e_kj_per_mol": 3.3}
{"conformer": "4", "shape": "O1-C2-C3-C4 -7°; C2-C3-C4-C5 87°; O1-C2-C10-C11 -34°; C2 on C10 equatorial", "delta_e_kj_per_mol": 6.7}
{"conformer": "5", "shape": "O1-C2-C3-C4 81°; C2-C3-C4-C5 115°; O1-C2-C10-C11 104°", "delta_e_kj_per_mol": 22.8}

**O=C(Cc1ccccc1)[C@H]1CCc2cccnc2CC1**

{"conformer": "1", "shape": "O1-C2-C3-C4 112°; C2-C3-C4-C5 -73°; O1-C2-C10-C11 -66°", "delta_e_kj_per_mol": 0.0}
{"conformer": "2", "shape": "O1-C2-C3-C4 -103°; C2-C3-C4-C5 -115°; O1-C2-C10-C11 -91°", "delta_e_kj_per_mol": 0.9}
{"conformer": "3", "shape": "O1-C2-C3-C4 -137°; C2-C3-C4-C5 -115°; O1-C2-C10-C11 -114°", "delta_e_kj_per_mol": 2.6}
{"conformer": "4", "shape": "O1-C2-C3-C4 -90°; C2-C3-C4-C5 58°; O1-C2-C10-C11 -35°", "delta_e_kj_per_mol": 4.6}
{"conformer": "5", "shape": "O1-C2-C3-C4 87°; C2-C3-C4-C5 128°; O1-C2-C10-C11 105°", "delta_e_kj_per_mol": 4.9}

**O=C(Cc1ccccc1)[C@H]1CN[C@@H]2CCCC[C@H]2C1**

{"conformer": "1", "shape": "O1-C2-C3-C4 -117°; C2-C3-C4-C5 74°; O1-C2-C10-C11 -51°; C2 on C10 equatorial; C14 on C13 equatorial; C17 on C18 equatorial; N12 on C13 equatorial; C19 on C18 equatorial", "delta_e_kj_per_mol": 0.0}
{"conformer": "2", "shape": "O1-C2-C3-C4 -111°; C2-C3-C4-C5 64°; O1-C2-C10-C11 -75°; C2 on C10 equatorial; C14 on C13 equatorial; C17 on C18 equatorial; N12 on C13 equatorial; C19 on C18 equatorial", "delta_e_kj_per_mol": 1.3}
{"conformer": "3", "shape": "O1-C2-C3-C4 -101°; C2-C3-C4-C5 -112°; O1-C2-C10-C11 -94°; C2 on C10 equatorial; C14 on C13 equatorial; C17 on C18 equatorial; N12 on C13 equatorial; C19 on C18 equatorial", "delta_e_kj_per_mol": 1.6}
{"conformer": "4", "shape": "O1-C2-C3-C4 -114°; C2-C3-C4-C5 68°; O1-C2-C10-C11 -99°; C2 on C10 equatorial; C14 on C13 equatorial; C17 on C18 equatorial; N12 on C13 equatorial; C19 on C18 equatorial", "delta_e_kj_per_mol": 4.4}
{"conformer": "5", "shape": "O1-C2-C3-C4 4°; C2-C3-C4-C5 -88°; O1-C2-C10-C11 -82°; C2 on C10 equatorial; C14 on C13 equatorial; C17 on C18 equatorial; N12 on C13 equatorial; C19 on C18 equatorial", "delta_e_kj_per_mol": 7.3}